# Torsional profiles (calculated, isolated molecules, the rest relaxed at each angle, atoms numbered as in the SMILES, hydrogens last, machine-learned potential, ±0.4 kJ/mol)

## Fc1ccc([C@@H]2CCN=N2)cc1

C4-C5-C6-C7 angle (degrees): torsional energy (kJ/mol)
0: 4.0
30: 2.0
60: 0.6
90: 0.1
120: 2.0
150: 5.3
180: 3.8
210: 1.9
240: 0.6
270: 0.0
300: 2.0
330: 5.4

## C#CC[C@@H]1CCOC1=O

C2-C3-C4-C5 angle (degrees): torsional energy (kJ/mol)
0: 13.6
30: 5.6
60: 2.4
90: 17.2
120: 33.1
150: 27.3
180: 12.9
210: 12.9
240: 14.2
270: 4.7
300: 0.0
330: 8.4

## CC=C=Cc1ccc(N)cc1

C3-C4-C5-C6 angle (degrees): torsional energy (kJ/mol)
0: 0.0
30: 3.7
60: 13.2
90: 19.5
120: 13.1
150: 3.6
180: 0.0
210: 3.6
240: 13.1
270: 19.5
300: 13.2
330: 3.7

## CC#C[C@@H](C)N=O

C3-C4-N6-O7 angle (degrees): torsional energy (kJ/mol)
0: 0.1
30: 3.5
60: 6.2
90: 2.6
120: 0.0
150: 1.1
180: 4.9
210: 3.5
240: 1.4
270: 4.9
300: 6.1
330: 2.2